Calculated conformers (gas phase, atoms numbered as in the SMILES, hydrogens last, machine-learned potential, ±0.004 eV)

**O=C(Cn1nnnc1/N=C\[C@@H]1CCNCS1)c1ccnnc1**

| conformer | shape | energy above the lowest (eV) |
| --- | --- | --- |
| 1 | O1-C2-C3-N4 -4°; C2-C3-N4-N5 -101°; N7-C8-N9-C10 48°; N9-C10-C11-C12 -99°; O1-C2-C17-C18 0°; C10 on C11 axial | 0.000 |
| 2 | O1-C2-C3-N4 3°; C2-C3-N4-N5 93°; N7-C8-N9-C10 17°; N9-C10-C11-C12 -91°; O1-C2-C17-C18 177°; C10 on C11 equatorial | 0.034 |
| 3 | O1-C2-C3-N4 -5°; C2-C3-N4-N5 -110°; N7-C8-N9-C10 68°; N9-C10-C11-C12 -2°; O1-C2-C17-C18 179°; C10 on C11 equatorial | 0.187 |

**O=C(CC(=O)C(F)(F)F)c1ccco1**

| conformer | shape | energy above the lowest (eV) |
| --- | --- | --- |
| 1 | O1-C2-C3-C4 -112°; C2-C3-C4-O5 14°; C3-C4-C6-F7 67°; O1-C2-C10-C11 2° | 0.000 |
| 2 | O1-C2-C3-C4 -8°; C2-C3-C4-O5 97°; C3-C4-C6-F7 37°; O1-C2-C10-C11 -1° | 0.015 |
| 3 | O1-C2-C3-C4 117°; C2-C3-C4-O5 128°; C3-C4-C6-F7 -51°; O1-C2-C10-C11 0° | 0.053 |
| 4 | O1-C2-C3-C4 -115°; C2-C3-C4-O5 -102°; C3-C4-C6-F7 -58°; O1-C2-C10-C11 -178° | 0.068 |
| 5 | O1-C2-C3-C4 -10°; C2-C3-C4-O5 99°; C3-C4-C6-F7 157°; O1-C2-C10-C11 -180° | 0.083 |